Calculated conformers (isolated molecules, atoms numbered as in the SMILES, hydrogens last, from a machine-learned potential, ±0.1 kcal/mol)

**C=C[C@@H](CN)Cc1ccc([N+](=O)[O-])cc1**

{"conformer": "1", "shape": "C1-C2-C3-C4 121°; C2-C3-C4-N5 -179°; C3-C4-N5-H22 -177°; C2-C3-C6-C7 -63°; C3-C6-C7-C8 -89°", "delta_e_kcal_per_mol": 0.00}
{"conformer": "2", "shape": "C1-C2-C3-C4 118°; C2-C3-C4-N5 -62°; C3-C4-N5-H22 -63°; C2-C3-C6-C7 66°; C3-C6-C7-C8 81°", "delta_e_kcal_per_mol": 0.24}
{"conformer": "3", "shape": "C1-C2-C3-C4 123°; C2-C3-C4-N5 -173°; C3-C4-N5-H22 -169°; C2-C3-C6-C7 69°; C3-C6-C7-C8 -99°", "delta_e_kcal_per_mol": 0.32}
{"conformer": "4", "shape": "C1-C2-C3-C4 12°; C2-C3-C4-N5 70°; C3-C4-N5-H22 177°; C2-C3-C6-C7 172°; C3-C6-C7-C8 -81°", "delta_e_kcal_per_mol": 0.50}
{"conformer": "5", "shape": "C1-C2-C3-C4 114°; C2-C3-C4-N5 -63°; C3-C4-N5-H22 -67°; C2-C3-C6-C7 174°; C3-C6-C7-C8 107°", "delta_e_kcal_per_mol": 0.52}

**C=CC[C@@H](C=O)CN**

{"conformer": "1", "shape": "C1-C2-C3-C4 120°; C2-C3-C4-C5 168°; C3-C4-C5-O6 118°; C3-C4-C7-N8 174°; C4-C7-N8-H18 75°", "delta_e_kcal_per_mol": 0.00}
{"conformer": "2", "shape": "C1-C2-C3-C4 -123°; C2-C3-C4-C5 -68°; C3-C4-C5-O6 123°; C3-C4-C7-N8 169°; C4-C7-N8-H18 74°", "delta_e_kcal_per_mol": 0.55}
{"conformer": "3", "shape": "C1-C2-C3-C4 -119°; C2-C3-C4-C5 65°; C3-C4-C5-O6 117°; C3-C4-C7-N8 174°; C4-C7-N8-H18 75°", "delta_e_kcal_per_mol": 0.60}
{"conformer": "4", "shape": "C1-C2-C3-C4 121°; C2-C3-C4-C5 179°; C3-C4-C5-O6 9°; C3-C4-C7-N8 -56°; C4-C7-N8-H18 65°", "delta_e_kcal_per_mol": 0.99}
{"conformer": "5", "shape": "C1-C2-C3-C4 3°; C2-C3-C4-C5 66°; C3-C4-C5-O6 -147°; C3-C4-C7-N8 173°; C4-C7-N8-H18 -61°", "delta_e_kcal_per_mol": 1.38}

**C=CC[C@@H](CN)CC(C)=O**

{"conformer": "1", "shape": "C1-C2-C3-C4 119°; C2-C3-C4-C5 170°; C3-C4-C5-N6 173°; C4-C5-N6-H19 62°; C3-C4-C7-C8 159°", "delta_e_kcal_per_mol": 0.00}
{"conformer": "2", "shape": "C1-C2-C3-C4 -8°; C2-C3-C4-C5 166°; C3-C4-C5-N6 174°; C4-C5-N6-H19 62°; C3-C4-C7-C8 155°", "delta_e_kcal_per_mol": 0.54}
{"conformer": "3", "shape": "C1-C2-C3-C4 -115°; C2-C3-C4-C5 -67°; C3-C4-C5-N6 176°; C4-C5-N6-H19 179°; C3-C4-C7-C8 156°", "delta_e_kcal_per_mol": 1.04}
{"conformer": "4", "shape": "C1-C2-C3-C4 118°; C2-C3-C4-C5 179°; C3-C4-C5-N6 -61°; C4-C5-N6-H19 -69°; C3-C4-C7-C8 83°", "delta_e_kcal_per_mol": 1.70}
{"conformer": "5", "shape": "C1-C2-C3-C4 105°; C2-C3-C4-C5 66°; C3-C4-C5-N6 -174°; C4-C5-N6-H19 69°; C3-C4-C7-C8 73°", "delta_e_kcal_per_mol": 2.04}

**C=CC[C@@H](CN)CCC**

{"conformer": "1", "shape": "C1-C2-C3-C4 121°; C2-C3-C4-C5 175°; C3-C4-C5-N6 -178°; C4-C5-N6-H18 -62°; C3-C4-C7-C8 -63°", "delta_e_kcal_per_mol": 0.00}
{"conformer": "2", "shape": "C1-C2-C3-C4 122°; C2-C3-C4-C5 175°; C3-C4-C5-N6 -179°; C4-C5-N6-H18 64°; C3-C4-C7-C8 -64°", "delta_e_kcal_per_mol": 0.03}
{"conformer": "3", "shape": "C1-C2-C3-C4 109°; C2-C3-C4-C5 58°; C3-C4-C5-N6 62°; C4-C5-N6-H18 71°; C3-C4-C7-C8 178°", "delta_e_kcal_per_mol": 0.13}
{"conformer": "4", "shape": "C1-C2-C3-C4 122°; C2-C3-C4-C5 176°; C3-C4-C5-N6 -66°; C4-C5-N6-H18 -54°; C3-C4-C7-C8 -61°", "delta_e_kcal_per_mol": 0.31}
{"conformer": "5", "shape": "C1-C2-C3-C4 -121°; C2-C3-C4-C5 67°; C3-C4-C5-N6 180°; C4-C5-N6-H18 179°; C3-C4-C7-C8 -64°", "delta_e_kcal_per_mol": 0.38}

**C=CC[C@@H](CN)CCCO**

{"conformer": "1", "shape": "C1-C2-C3-C4 9°; C2-C3-C4-C5 73°; C3-C4-C5-N6 -178°; C4-C5-N6-H19 175°; C3-C4-C7-C8 -64°; hydrogen bond O10-H···N6 1.95 Å", "delta_e_kcal_per_mol": 0.00}
{"conformer": "2", "shape": "C1-C2-C3-C4 119°; C2-C3-C4-C5 -65°; C3-C4-C5-N6 -172°; C4-C5-N6-H19 -93°; C3-C4-C7-C8 162°; hydrogen bond O10-H···N6 1.92 Å", "delta_e_kcal_per_mol": 1.18}
{"conformer": "3", "shape": "C1-C2-C3-C4 -111°; C2-C3-C4-C5 -61°; C3-C4-C5-N6 -54°; C4-C5-N6-H19 177°; C3-C4-C7-C8 63°", "delta_e_kcal_per_mol": 1.28}
{"conformer": "4", "shape": "C1-C2-C3-C4 111°; C2-C3-C4-C5 -69°; C3-C4-C5-N6 -62°; C4-C5-N6-H19 172°; C3-C4-C7-C8 57°", "delta_e_kcal_per_mol": 1.30}
{"conformer": "5", "shape": "C1-C2-C3-C4 121°; C2-C3-C4-C5 174°; C3-C4-C5-N6 -61°; C4-C5-N6-H19 -166°; C3-C4-C7-C8 179°", "delta_e_kcal_per_mol": 1.89}

**C=CC[C@@H](CN)CCCl**

{"conformer": "1", "shape": "C1-C2-C3-C4 121°; C2-C3-C4-C5 169°; C3-C4-C5-N6 69°; C4-C5-N6-H18 173°; C3-C4-C7-C8 -175°", "delta_e_kcal_per_mol": 0.00}
{"conformer": "2", "shape": "C1-C2-C3-C4 -124°; C2-C3-C4-C5 65°; C3-C4-C5-N6 -171°; C4-C5-N6-H18 58°; C3-C4-C7-C8 168°", "delta_e_kcal_per_mol": 0.95}
{"conformer": "3", "shape": "C1-C2-C3-C4 109°; C2-C3-C4-C5 -69°; C3-C4-C5-N6 -62°; C4-C5-N6-H18 170°; C3-C4-C7-C8 57°", "delta_e_kcal_per_mol": 1.14}
{"conformer": "4", "shape": "C1-C2-C3-C4 115°; C2-C3-C4-C5 -64°; C3-C4-C5-N6 -168°; C4-C5-N6-H18 178°; C3-C4-C7-C8 163°", "delta_e_kcal_per_mol": 1.25}
{"conformer": "5", "shape": "C1-C2-C3-C4 122°; C2-C3-C4-C5 176°; C3-C4-C5-N6 -58°; C4-C5-N6-H18 79°; C3-C4-C7-C8 180°", "delta_e_kcal_per_mol": 1.27}